Calculated enthalpies of isomers (isolated molecules, 298.15 K)

**C14H18F5N3 (±0.9 kcal/mol)**

| isomer | ΔH relative to the lowest isomer listed (kcal/mol) |
| --- | --- |
| FC(F)c1cnn(C[C@]23CCCC[C@@]2(C(F)(F)F)CCC3)n1 | 0.0 |
| C/C=C/C(F)(F)n1c(CCCC2CCC2)nnc1C(F)(F)F | 34.4 |

**C8H15NOS (±0.2 kcal/mol)**

| isomer | ΔH relative to the lowest isomer listed (kcal/mol) |
| --- | --- |
| C=CCCN(C)/C=C/[S@](C)=O | 0.0 |
| C=CCCN(C)/C=C\[S@](C)=O | 3.9 |

**C8H15NO3 (±0.2 kcal/mol)**

| isomer | ΔH relative to the lowest isomer listed (kcal/mol) |
| --- | --- |
| O=C(NCCO)[C@H]1CCC[C@H]1O | 0.0 |
| O=C(NCCO)[C@H]1CCC[C@@H]1O | 0.3 |

**C7H11BO4 (±0.5 kcal/mol)**

| isomer | ΔH relative to the lowest isomer listed (kcal/mol) |
| --- | --- |
| C=C(C)/C=C/C(=O)OCB(O)O | 0.0 |
| C=CC/C=C/C(=O)OCB(O)O | 8.2 |
| C=CO[C@H](/C=C\B(O)O)C(C)=O | 20.7 |
| C#CCCC(=O)C[C@H](O)B(O)O | 29.1 |

**C10H13F2N3O3S (±0.3 kcal/mol)**

| isomer | ΔH relative to the lowest isomer listed (kcal/mol) |
| --- | --- |
| CCOCOc1ncnc(SCC(F)F)c1/C=N/O | 0.0 |
| CCOCOc1ncnc(SCC(F)F)c1/C=N\O | 1.5 |

**C14H19N5O2 (±0.3 kcal/mol)**

| isomer | ΔH relative to the lowest isomer listed (kcal/mol) |
| --- | --- |
| CCc1cc(N)c(/C=N/c2nnno2)cc1[C@H](CC)CO | 0.0 |
| CCc1cc(N)c(/C=N\c2nnno2)cc1[C@H](CC)CO | 9.3 |